## Enthalpies of isomers (computed, gas phase, 298.15 K)

### C8H12O4 (±0.02 eV)

| isomer | relative enthalpy (eV) |
| --- | --- |
| C=CCC(=O)OC(=O)CCOC | 1.146 |
| CCCC(=O)OC(=O)C[C@@H]1CO1 | 1.128 |
| C=C(C)CC(=O)OC(=O)COC | 1.060 |
| COC(=O)CC(=O)OCC1CC1 | 0.882 |
| CC(=O)OCOC(=O)CC1CC1 | 0.650 |
| O=C(O)CC(=O)OCC1CCC1 | 0.340 |
| CC(=O)CC(=O)O[C@@H](C)CC=O | 0.296 |
| C=CC[C@@H](C)OC(=O)CC(=O)O | 0.000 |

### C10H13N3OS (±0.03 eV)

| isomer | relative enthalpy (eV) |
| --- | --- |
| c1oc(/N=N/[C@@H]2CCCN2)c2c1SCC2 | 2.927 |
| CSCC(=O)Cc1nn(C#N)c(C)c1C | 1.765 |
| O=C(N[C@@H]1NCCCS1)c1ccccn1 | 0.278 |
| O=C(Nc1cnccn1)[C@@H]1CCCSC1 | 0.234 |
| O=C(Nc1cnccn1)[C@@H]1CCCCS1 | 0.170 |
| O=C(Nc1ncccn1)[C@@H]1CCCSC1 | 0.000 |

### C16H20 (±0.011 eV)

| isomer | relative enthalpy (eV) |
| --- | --- |
| C=C[C@@H]1CC[C@H](c2ccccc2)C[C@H]1C=C | 0.126 |
| C=C[C@@H]1CC[C@@H](c2ccccc2)C[C@@H]1C=C | 0.076 |
| C=C[C@@H]1CC[C@H](c2ccccc2)C[C@@H]1C=C | 0.071 |
| C=C[C@@H]1CC[C@@H](c2ccccc2)C[C@H]1C=C | 0.000 |

### C8H15NO2S (±0.01 eV)

| isomer | relative enthalpy (eV) |
| --- | --- |
| C=C(C)/C=C\N(C)CS(C)(=O)=O | 0.244 |
| C=C(C)/C=C/N(C)CS(C)(=O)=O | 0.000 |

### C8H10N2O2 (±0.02 eV)

| isomer | relative enthalpy (eV) |
| --- | --- |
| C=Cc1ccc(NO)cc1NO | 4.368 |
| O=[N+]([O-])[C@@H]1CCc2[nH]ccc2C1 | 3.145 |
| OCCc1ccnc(/C=N/O)c1 | 2.440 |
| c1ncc2c(n1)COCOCC2 | 1.534 |
| CC(=O)N[C@@H]1CCc2ncoc21 | 1.016 |
| NC(=O)COc1ccccc1N | 0.359 |
| O=C(O)c1[nH]cc2c1CCCN2 | 0.190 |
| CC(C)c1cc(C(=O)O)ncn1 | 0.000 |

### C13H23F3 (±0.011 eV)

| isomer | relative enthalpy (eV) |
| --- | --- |
| CC(C)(C)[C@H]1C[C@](C(C)(C)C)(C(F)(F)F)C1 | 0.024 |
| CC(C)(C)[C@H]1C[C@@](C(C)(C)C)(C(F)(F)F)C1 | 0.000 |